Proton affinities (calculated, isolated molecules, 298.15 K, from a machine-learned potential, ±0.4 kcal/mol)

CCOc1ncccn1:

ion formed	atom	proton affinity (kcal/mol)
CCOc1nccc[nH+]1	N	221.4
CC[OH+]c1ncccn1	O	190.0

CC(Br)C#N:

ion formed	atom	proton affinity (kcal/mol)
CC(Br)C#[NH+]	N	184.3